Calculated positions (Å), a relaxed molecule. Atoms in no particular order

atom x y z
C1 -0.865 0.481 -1.244
H2 -0.511 -0.046 -2.132
H3 -1.633 -1.302 -0.315
C4 0.389 -1.102 0.515
H5 -2.995 0.361 -1.824
S6 1.941 -0.562 -0.158
C7 -2.554 2.323 -1.252
C8 -0.917 -0.510 -0.092
N9 -1.153 0.088 1.229
H10 -1.882 0.695 1.567
C11 -0.025 -0.384 1.819
C12 3.072 -1.228 1.017
H13 2.787 -0.869 2.004
O14 2.006 0.868 -0.077
H15 -1.812 3.034 -0.910
O16 0.454 -0.290 2.917
H17 -3.556 2.687 -1.420
O18 2.122 -1.214 -1.422
H19 -0.155 1.273 -1.018
C20 -2.231 1.050 -1.476
H21 4.052 -0.851 0.732
H22 3.049 -2.313 0.961
H23 0.416 -2.187 0.579

SMILES: C=CC[C@@H]1NC(=O)[C@@H]1S(C)(=O)=O